Computed enthalpies of isomers (isolated molecules, 298.15 K)

C14H14O (±0.2 kcal/mol):

| isomer | relative enthalpy (kcal/mol) |
| --- | --- |
| C#CC/C=C/C=C/c1ccc(OC)cc1 | 0.0 |
| C#CC/C=C\C=C\c1ccc(OC)cc1 | 1.8 |
| C#CC/C=C/C=C\c1ccc(OC)cc1 | 2.3 |
| C#CC/C=C\C=C/c1ccc(OC)cc1 | 4.3 |

C8H12O2 (±0.2 kcal/mol):

| isomer | relative enthalpy (kcal/mol) |
| --- | --- |
| COC(=O)/C=C/CC1CC1 | 0.0 |
| COC(=O)/C=C\CC1CC1 | 1.8 |

C8H6F3NOS (±0.2 kcal/mol):

| isomer | relative enthalpy (kcal/mol) |
| --- | --- |
| O=C(Cc1cccs1)/N=C/C(F)(F)F | 0.0 |
| O=C(Cc1cccs1)/N=C\C(F)(F)F | 2.2 |

C12H14N2O7 (±0.9 kcal/mol):

| isomer | relative enthalpy (kcal/mol) |
| --- | --- |
| COC(=O)COC(=O)[C@@H]1Cc2oc(C(=O)CNO)cc2N1 | 0.0 |
| COc1cc(NCO)c([N+](=O)[O-])cc1C(=O)OCC(C)=O | 7.3 |

C5H7F4NO (±0.2 kcal/mol):

| isomer | relative enthalpy (kcal/mol) |
| --- | --- |
| F[C@@H]1C[C@@H](OC(F)(F)F)CN1 | 0.0 |
| F[C@@H]1C[C@H](OC(F)(F)F)CN1 | 0.3 |

C6H12O2S (±0.4 kcal/mol):

| isomer | relative enthalpy (kcal/mol) |
| --- | --- |
| OC[C@@H]1CCC[C@@H](S)O1 | 0.0 |
| C/C(=C/[S@@](C)=O)CCO | 24.6 |
| C=CC(CS)(OC)OC | 29.2 |